Conformers (computed, gas phase, atoms numbered as in the SMILES, hydrogens last, ±0.4 kJ/mol)

C[Si](C)(C)c1cnc(Nc2ccccc2)[nH]1:

conformer  shape                                                     energy above the lowest (kJ/mol)
1          C1-Si2-C5-C6 117°; N7-C8-N9-C10 142°; C8-N9-C10-C11 -9°   0.0
2          C1-Si2-C5-C6 -1°; N7-C8-N9-C10 -174°; C8-N9-C10-C11 36°   0.4
3          C1-Si2-C5-C6 124°; N7-C8-N9-C10 -176°; C8-N9-C10-C11 38°  0.4
4          C1-Si2-C5-C6 -8°; N7-C8-N9-C10 175°; C8-N9-C10-C11 49°    0.5
5          C1-Si2-C5-C6 0°; N7-C8-N9-C10 0°; C8-N9-C10-C11 179°      4.5

C[Si](C)(C)c1cnc2cc(OCc3nnsc3F)c(O)cc2c1:

conformer  shape                                                                                                    energy above the lowest (kJ/mol)
1          C1-Si2-C5-C6 -179°; C9-C10-O11-C12 13°; C10-O11-C12-C13 69°; O11-C12-C13-N14 63°; C10-C19-O20-H37 3°     0.0
2          C1-Si2-C5-C6 -178°; C9-C10-O11-C12 -2°; C10-O11-C12-C13 -176°; O11-C12-C13-N14 -94°; C10-C19-O20-H37 1°  0.7
3          C1-Si2-C5-C6 65°; C9-C10-O11-C12 2°; C10-O11-C12-C13 179°; O11-C12-C13-N14 99°; C10-C19-O20-H37 -1°      0.8
4          C1-Si2-C5-C6 29°; C9-C10-O11-C12 12°; C10-O11-C12-C13 69°; O11-C12-C13-N14 62°; C10-C19-O20-H37 3°       1.4
5          C1-Si2-C5-C6 -2°; C9-C10-O11-C12 13°; C10-O11-C12-C13 72°; O11-C12-C13-N14 65°; C10-C19-O20-H37 2°       1.5

C[Si](C)(C)c1cnc2ccc(NC(=O)c3nnsn3)cc2n1:

conformer  shape                                                                                                               energy above the lowest (kJ/mol)
1          C1-Si2-C5-C6 119°; C10-C11-N12-C13 178°; C11-N12-C13-O14 1°; N12-C13-C15-N16 -1°; hydrogen bond N12-H···N16 2.18 Å  0.0
2          C1-Si2-C5-C6 -120°; C10-C11-N12-C13 4°; C11-N12-C13-O14 -1°; N12-C13-C15-N16 2°; hydrogen bond N12-H···N16 2.18 Å   0.8
3          C1-Si2-C5-C6 178°; C10-C11-N12-C13 -1°; C11-N12-C13-O14 0°; N12-C13-C15-N16 0°; hydrogen bond N12-H···N16 2.17 Å    2.9
4          C1-Si2-C5-C6 124°; C10-C11-N12-C13 -177°; C11-N12-C13-O14 0°; N12-C13-C15-N16 -178°                                 5.1
5          C1-Si2-C5-C6 -2°; C10-C11-N12-C13 -5°; C11-N12-C13-O14 1°; N12-C13-C15-N16 179°                                     5.5

C[Si](C)(C)c1cnc2nnn(C(F)(F)OC(F)(F)F)c2c1:

conformer  shape                                                                                energy above the lowest (kJ/mol)
1          C1-Si2-C5-C6 -178°; N10-N11-C12-F13 -168°; N11-C12-O15-C16 46°; C12-O15-C16-F17 46°  0.0
2          C1-Si2-C5-C6 61°; N10-N11-C12-F13 90°; N11-C12-O15-C16 -78°; C12-O15-C16-F17 42°     1.2
3          C1-Si2-C5-C6 63°; N10-N11-C12-F13 -141°; N11-C12-O15-C16 161°; C12-O15-C16-F17 41°   1.3
4          C1-Si2-C5-C6 177°; N10-N11-C12-F13 27°; N11-C12-O15-C16 52°; C12-O15-C16-F17 -72°    1.4